## Computed geometry (isolated molecules, Å, at the energy minimum)

### CS[C@H]1CC[C@H](C(C)(C)C)C1, C10H20S

Rotational constants (GHz): 2.063, 0.500, 0.479

31
CS[C@H]1CC[C@H](C(C)(C)C)C1
H -1.4740 0.4156 1.4716
H 1.2053 -1.8103 -0.2305
H 1.5879 1.9602 2.0412
C 1.3107 2.3695 1.0682
H 2.8867 -0.0113 -0.8652
H -2.9404 -3.7819 -0.1235
H -1.2711 1.5812 0.1801
H -3.5416 -2.4299 0.8682
C 2.7835 0.7341 -0.0763
H -1.1704 -2.3258 -1.3462
H 3.4927 1.5377 -0.2810
C -0.9666 -1.6722 -0.4972
H -2.8669 -0.5942 -0.2094
H -0.0034 2.3296 -1.3549
C 0.4459 -1.0893 -0.5306
S -1.1351 -2.6639 1.0137
H 0.6616 -0.7924 -1.5589
C -1.8311 -0.4137 -0.4931
C 1.0010 1.9057 -1.3567
H -1.8355 -0.0075 -1.5086
H 2.0069 3.1752 0.8297
C 1.3589 1.2838 -0.0068
H 1.0627 1.1810 -2.1686
H 3.0648 0.2678 0.8696
H -3.0216 -3.9336 1.6388
H 0.7067 -0.1727 1.3905
C 0.3973 0.1466 0.3919
H 1.6984 2.7127 -1.5864
C -1.1019 0.5421 0.4566
C -2.8262 -3.2475 0.8181
H 0.3145 2.8034 1.1561

### O=C=C(CCl)C1CC1, C6H7ClO

Rotational constants (GHz): 2.090, 1.216, 0.845

15
O=C=C(CCl)C1CC1
H 2.0547 -1.5575 -1.1998
H 0.8291 -2.1111 -0.0391
C -0.9523 -0.0135 1.4258
C 1.0139 -1.4803 -0.9040
H -0.0376 1.9820 1.1103
H -1.8340 1.9373 0.8207
H -0.1010 -0.3470 2.0002
C 1.3952 0.9126 -0.9780
H -1.9062 -0.4113 1.7356
H -1.5727 -0.0090 -0.6929
C 0.5995 -0.0808 -0.6292
O 2.1052 1.7934 -1.2424
C -0.7350 0.2192 -0.0469
C -0.9092 1.3862 0.8823
Cl 0.0504 -2.2203 -2.2428